Calculated enthalpies of homolysis (isolated molecules, 298.15 K, from a machine-learned potential, ±2 kJ/mol):

**CC1CC(NO)N(C)CC1B(O)O**

bond	radicals formed	enthalpy of homolysis (kJ/mol)
B-O	CC1CC(NO)N(C)CC1[B]O + [OH] (hydroxyl radical)	653
O-H	CC1CC(NO)N(C)CC1B([O])O + [H] (hydrogen atom)	497
C-H	[CH2]C1CC(NO)N(C)CC1B(O)O + [H] (hydrogen atom)	445
C-H	CC1[CH]C(NO)N(C)CC1B(O)O + [H] (hydrogen atom)	444
C-B	CC1[CH]CN(C)C(NO)C1 + O[B]O	444
C-H	C[C]1CC(NO)N(C)CC1B(O)O + [H] (hydrogen atom)	427
C-H	[CH2]N1CC(B(O)O)C(C)CC1NO + [H] (hydrogen atom)	413
C-H	CC1C[C](NO)N(C)CC1B(O)O + [H] (hydrogen atom)	410
C-H	CC1CC(NO)N(C)C[C]1B(O)O + [H] (hydrogen atom)	410
C-H	CC1CC(NO)N(C)[CH]C1B(O)O + [H] (hydrogen atom)	400
C-C	[CH3] (methyl radical) + CN1CC(B(O)O)[CH]CC1NO	389
N-H	CC1CC([N]O)N(C)CC1B(O)O + [H] (hydrogen atom)	360
C-N	CC1CC(NO)[N]CC1B(O)O + [CH3] (methyl radical)	357
O-H	CC1CC(N[O])N(C)CC1B(O)O + [H] (hydrogen atom)	335
C-N	CC1C[CH]N(C)CC1B(O)O + [NH]O	288
N-O	CC1CC([NH])N(C)CC1B(O)O + [OH] (hydroxyl radical)	286

**O=CC1CCCC(Br)C1**

bond	radicals formed	enthalpy of homolysis (kJ/mol)
C-H	O=CC1[CH]CCC(Br)C1 + [H] (hydrogen atom)	417
C-H	O=CC1C[CH]CC(Br)C1 + [H] (hydrogen atom)	416
C-H	O=CC1CCC[C](Br)C1 + [H] (hydrogen atom)	410
C-H	O=CC1[CH]C(Br)CCC1 + [H] (hydrogen atom)	405
C-H	O=CC1CC[CH]C(Br)C1 + [H] (hydrogen atom)	403
C-H	O=[C]C1CCCC(Br)C1 + [H] (hydrogen atom)	376
C-H	O=C[C]1CCCC(Br)C1 + [H] (hydrogen atom)	366
C-C	[CH]=O (formyl radical) + BrC1C[CH]CCC1	345
C-Br	O=CC1C[CH]CCC1 + [Br] (bromine atom)	301

**O=C(O)CCCS**

bond	radicals formed	enthalpy of homolysis (kJ/mol)
O-H	[O]C(=O)CCCS + [H] (hydrogen atom)	461
C-O	O=[C]CCCS + [OH] (hydroxyl radical)	459
C-H	O=C(O)C[CH]CS + [H] (hydrogen atom)	415
C-H	O=C(O)[CH]CCS + [H] (hydrogen atom)	398
C-H	O=C(O)CC[CH]S + [H] (hydrogen atom)	393
C-C	O=[C]O + [CH2]CCS	392
S-H	O=C(O)CCC[S] + [H] (hydrogen atom)	363
C-C	[CH2]C(=O)O + [CH2]CS	359
C-C	[CH2]CC(=O)O + [CH2]S	351
C-S	[CH2]CCC(=O)O + [SH] (sulfanyl radical)	315

**OCC1(Cc2cscn2)CC(C#CC(F)(F)F)O1**

bond	radicals formed	enthalpy of homolysis (kJ/mol)
C-C	[C]#CC1CC(CO)(Cc2cscn2)O1 + F[C](F)F	527
C-C	OCC1(Cc2cscn2)C[CH]O1 + [C]#CC(F)(F)F	518
C-H	OCC1(Cc2[c]scn2)CC(C#CC(F)(F)F)O1 + [H] (hydrogen atom)	499
C-F	OCC1(Cc2cscn2)CC(C#C[C](F)F)O1 + [F] (fluorine atom)	496
C-H	OCC1(Cc2cs[c]n2)CC(C#CC(F)(F)F)O1 + [H] (hydrogen atom)	469
C-C	[CH2]C1(CO)CC(C#CC(F)(F)F)O1 + [c]1cscn1	459
O-H	[O]CC1(Cc2cscn2)CC(C#CC(F)(F)F)O1 + [H] (hydrogen atom)	448
C-H	OCC1(Cc2cscn2)[CH]C(C#CC(F)(F)F)O1 + [H] (hydrogen atom)	439
C-H	O[CH]C1(Cc2cscn2)CC(C#CC(F)(F)F)O1 + [H] (hydrogen atom)	407
C-O	[OH] (hydroxyl radical) + [CH2]C1(Cc2cscn2)CC(C#CC(F)(F)F)O1	404
C-H	OCC1([CH]c2cscn2)CC(C#CC(F)(F)F)O1 + [H] (hydrogen atom)	382
C-C	[CH2]O + FC(F)(F)C#CC1C[C](Cc2cscn2)O1	371
C-H	OCC1(Cc2cscn2)C[C](C#CC(F)(F)F)O1 + [H] (hydrogen atom)	354
C-C	OC[C]1CC(C#CC(F)(F)F)O1 + [CH2]c1cscn1	343